# Computed geometry (isolated molecules, Å, at the energy minimum)

## O=C(/C=C(\O)[SiH3])CCCO, C6H12O3Si

22
C6H12O3Si
O 0.959 0.717 2.481
H 0.518 -2.235 -1.315
H -1.008 0.264 -2.195
C -0.201 -0.464 -2.309
C 1.113 0.287 -2.490
H -1.276 2.833 3.345
H 2.404 -0.795 -1.560
O 1.499 -0.644 0.374
H -1.376 0.807 4.648
Si -1.545 1.386 3.305
H -1.173 -1.849 -0.960
C 0.281 -0.727 0.137
H -2.900 1.123 2.791
O 2.237 -0.571 -2.482
C -0.695 -0.117 1.013
C -0.181 -1.426 -1.111
H 1.111 0.793 -3.454
C -0.320 0.570 2.130
H -0.412 -1.051 -3.203
H 1.215 1.055 -1.718
H 1.494 0.249 1.793
H -1.745 -0.208 0.778

Rotational constants (GHz): 2.532, 0.496, 0.461

## CO[C@H]1C[C@H](NC(=O)Nc2ncn[nH]2)O[C@@H]1O[C@H](C)S(N)(=O)=O, C10H18N6O6S

41
C10H18N6O6S
H 0.662 -1.850 1.705
H -0.436 -0.349 3.182
H 0.064 2.152 2.092
H -3.022 2.408 -2.238
O -2.532 1.000 -0.745
C 0.782 -1.973 -0.884
H -2.233 -2.156 -2.478
H -1.010 5.622 -3.673
C 0.447 0.070 2.707
H -2.178 -0.780 -1.435
C 2.328 -2.110 3.609
C -1.576 1.438 -0.104
C 1.311 -2.193 -2.282
O -1.347 -2.149 0.604
N -2.346 3.146 -2.331
H 0.021 2.737 -0.132
H 2.359 -1.903 -2.312
H 1.101 0.495 3.465
N -0.918 2.583 -0.463
C 0.105 1.143 1.687
N -0.560 4.366 -1.993
O 0.790 -0.610 -0.548
O 2.490 -1.295 2.466
C 1.253 -0.952 1.883
O 1.232 1.133 0.802
C -1.263 3.337 -1.570
N -1.137 0.825 1.030
H 1.324 -2.584 -0.157
H 3.322 -2.361 3.965
H 1.786 -1.587 4.401
H 0.755 -1.577 -2.984
N -2.379 4.082 -3.317
N -1.723 -1.614 -1.800
C 1.566 -0.203 0.575
O -0.998 -3.883 -1.149
S -0.934 -2.522 -0.723
H -1.447 -0.138 1.082
C -1.292 4.781 -3.066
H 2.627 -0.261 0.337
H 1.221 -3.240 -2.563
H 1.787 -3.027 3.359

Rotational constants (GHz): 0.364, 0.171, 0.138

## CO[C@H]1C[C@H](NC(=O)Nc2ncn[nH]2)O[C@@H]1O[C@@H](C)S(N)(=O)=O, C10H18N6O6S

41
C10H18N6O6S
C 1.738 -0.473 1.111
C 0.695 -2.575 1.039
S 0.318 1.498 -1.372
H 0.682 -2.877 -0.006
O 2.290 -2.173 2.754
O -0.182 0.438 -2.208
C -5.451 2.085 -1.497
H -0.709 -1.124 -0.727
O -2.948 -0.497 1.385
H 0.069 3.585 -2.020
H 2.859 -2.314 0.773
H 0.553 2.601 -3.295
N 0.642 2.804 -2.310
C 1.973 0.973 -0.818
C -2.368 -0.591 0.318
C -3.966 0.762 -0.887
N -2.868 -0.069 -0.853
N -4.789 0.990 0.141
C -0.332 -1.462 1.280
O -0.438 1.966 -0.260
O 0.444 -0.272 1.549
H 0.505 -3.446 1.659
H 3.081 1.942 -2.399
H 4.341 -2.358 2.535
C 3.602 -1.819 3.136
H 2.600 0.263 -2.739
H 3.784 -0.746 3.040
H 2.381 0.243 1.622
N -1.189 -1.281 0.148
H -6.037 2.743 -2.114
H -4.686 0.633 1.076
H -2.262 0.003 -1.657
H 3.907 0.594 -1.599
H 3.714 -2.099 4.179
C 2.951 0.952 -1.973
N -5.766 1.858 -0.240
O 1.883 -0.325 -0.302
C 2.034 -1.948 1.389
N -4.344 1.434 -1.957
H -0.960 -1.615 2.150
H 2.250 1.698 -0.047

Rotational constants (GHz): 0.397, 0.165, 0.127

## O=[N+]([O-])c1nc(S(=O)(=O)c2ccccc2C(F)(F)F)c[nH]1, C10H6F3N3O4S

27
C10H6F3N3O4S
F -0.826 3.104 1.498
N 0.817 -4.146 0.701
C 1.288 -0.971 2.205
C 1.326 -0.679 0.863
N 1.164 -1.799 0.094
C -1.957 1.565 -2.601
H 1.021 -2.915 3.066
N 1.102 -2.318 2.260
S 1.601 0.905 0.172
C -2.132 1.828 -1.246
C -0.736 1.107 -3.066
F -0.967 0.993 1.935
H 1.367 -0.341 3.071
O 0.748 -4.499 -0.456
F -2.702 2.087 1.319
O 2.696 0.802 -0.737
H -3.086 2.180 -0.888
O 0.719 -4.864 1.695
O 1.641 1.819 1.268
C -1.385 1.962 1.111
H 1.275 0.570 -2.515
C 0.146 1.185 -0.818
H -0.590 0.895 -4.114
C 1.032 -2.745 0.976
H -2.780 1.717 -3.283
C 0.313 0.918 -2.173
C -1.096 1.640 -0.339

Rotational constants (GHz): 0.438, 0.204, 0.191